Conformers (calculated, isolated molecules, atoms numbered as in the SMILES, hydrogens last, machine-learned potential, ±0.4 kJ/mol)

CO/C(Cl)=C\c1c[nH]c([C@H](C)O)c1[C@H](O)[N+](=O)[O-]:

| conformer | shape | relative energy (kJ/mol) |
| --- | --- | --- |
| 1 | C1-O2-C3-Cl4 53°; C3-C5-C6-C7 -17°; N8-C9-C10-C11 -51°; C9-C10-O12-H29 61°; C9-C13-C14-O15 40°; hydrogen bond O12-H···O17 1.92 Å; hydrogen bond O15-H···O12 1.75 Å | 0.00 |
| 2 | C1-O2-C3-Cl4 55°; C3-C5-C6-C7 -18°; N8-C9-C10-C11 -104°; C9-C10-O12-H29 -60°; C9-C13-C14-O15 33°; hydrogen bond O15-H···O12 1.80 Å | 9.41 |
| 3 | C1-O2-C3-Cl4 59°; C3-C5-C6-C7 -13°; N8-C9-C10-C11 -100°; C9-C10-O12-H29 -37°; C9-C13-C14-O15 -140°; hydrogen bond O12-H···O17 2.21 Å | 10.71 |
| 4 | C1-O2-C3-Cl4 61°; C3-C5-C6-C7 129°; N8-C9-C10-C11 85°; C9-C10-O12-H29 -69°; C9-C13-C14-O15 -117° | 11.29 |
| 5 | C1-O2-C3-Cl4 -57°; C3-C5-C6-C7 10°; N8-C9-C10-C11 -96°; C9-C10-O12-H29 -39°; C9-C13-C14-O15 -141°; hydrogen bond O12-H···O17 2.17 Å | 11.83 |

CCCC(=O)c1cccc(Cc2ccccc2)c1:

| conformer | shape | relative energy (kJ/mol) |
| --- | --- | --- |
| 1 | C1-C2-C3-C4 180°; C2-C3-C4-O5 0°; C3-C4-C6-C7 177°; C9-C10-C11-C12 -126°; C10-C11-C12-C13 -115° | 0.00 |
| 2 | C1-C2-C3-C4 180°; C2-C3-C4-O5 0°; C3-C4-C6-C7 -1°; C9-C10-C11-C12 -65°; C10-C11-C12-C13 114° | 0.43 |
| 3 | C1-C2-C3-C4 59°; C2-C3-C4-O5 -107°; C3-C4-C6-C7 -168°; C9-C10-C11-C12 138°; C10-C11-C12-C13 -64° | 1.04 |
| 4 | C1-C2-C3-C4 -179°; C2-C3-C4-O5 -1°; C3-C4-C6-C7 0°; C9-C10-C11-C12 -79°; C10-C11-C12-C13 101° | 1.19 |
| 5 | C1-C2-C3-C4 71°; C2-C3-C4-O5 8°; C3-C4-C6-C7 -6°; C9-C10-C11-C12 -75°; C10-C11-C12-C13 105° | 1.31 |

O=S(=O)(Nc1ccccc1)c1ccns1:

| conformer | shape | relative energy (kJ/mol) |
| --- | --- | --- |
| 1 | O1-S2-N4-C5 -169°; S2-N4-C5-C6 116°; O1-S2-C11-C12 -164° | 0.00 |
| 2 | O1-S2-N4-C5 58°; S2-N4-C5-C6 115°; O1-S2-C11-C12 152° | 0.25 |
| 3 | O1-S2-N4-C5 57°; S2-N4-C5-C6 -62°; O1-S2-C11-C12 150° | 0.28 |
| 4 | O1-S2-N4-C5 167°; S2-N4-C5-C6 -80°; O1-S2-C11-C12 -142° | 12.79 |

NN[C@]1(O)CCCC[C@H]1C(=O)O:

| conformer | shape | relative energy (kJ/mol) |
| --- | --- | --- |
| 1 | H13-N1-N2-C3 -160°; N1-N2-C3-O4 -60°; N2-C3-O4-H16 90°; C8-C9-C10-O11 68°; C9-C10-O12-H26 177°; N2 on C3 equatorial; O4 on C3 axial; C10 on C9 equatorial; hydrogen bond O4-H···O11 1.91 Å | 0.00 |
| 2 | H13-N1-N2-C3 -79°; N1-N2-C3-O4 59°; N2-C3-O4-H16 71°; C8-C9-C10-O11 70°; C9-C10-O12-H26 179°; N2 on C3 equatorial; O4 on C3 axial; C10 on C9 equatorial; hydrogen bond O4-H···O11 1.96 Å | 9.52 |
| 3 | H13-N1-N2-C3 92°; N1-N2-C3-O4 56°; N2-C3-O4-H16 -41°; C8-C9-C10-O11 -95°; C9-C10-O12-H26 11°; N2 on C3 equatorial; O4 on C3 axial; C10 on C9 equatorial; hydrogen bond O12-H···O4 1.79 Å | 13.97 |
| 4 | H13-N1-N2-C3 -35°; N1-N2-C3-O4 178°; N2-C3-O4-H16 62°; C8-C9-C10-O11 -121°; C9-C10-O12-H26 178°; N2 on C3 equatorial; O4 on C3 axial; C10 on C9 equatorial | 14.54 |
| 5 | H13-N1-N2-C3 -138°; N1-N2-C3-O4 59°; N2-C3-O4-H16 71°; C8-C9-C10-O11 71°; C9-C10-O12-H26 179°; N2 on C3 equatorial; O4 on C3 axial; C10 on C9 equatorial; hydrogen bond N1-H···O4 2.23 Å; hydrogen bond O4-H···O11 1.95 Å | 15.97 |

NN[C@]1(O)CCCC[C@@H]1C(=O)O:

| conformer | shape | relative energy (kJ/mol) |
| --- | --- | --- |
| 1 | H13-N1-N2-C3 -29°; N1-N2-C3-O4 53°; N2-C3-O4-H16 63°; C8-C9-C10-O11 -136°; C9-C10-O12-H26 178°; N2 on C3 axial; O4 on C3 equatorial; C10 on C9 equatorial; hydrogen bond O4-H···O11 2.08 Å | 0.00 |
| 2 | H13-N1-N2-C3 88°; N1-N2-C3-O4 -54°; N2-C3-O4-H16 83°; C8-C9-C10-O11 -5°; C9-C10-O12-H26 179°; N2 on C3 axial; O4 on C3 equatorial; C10 on C9 equatorial | 4.47 |
| 3 | H13-N1-N2-C3 -106°; N1-N2-C3-O4 46°; N2-C3-O4-H16 -53°; C8-C9-C10-O11 9°; C9-C10-O12-H26 6°; N2 on C3 axial; O4 on C3 equatorial; C10 on C9 equatorial; hydrogen bond O12-H···O4 1.75 Å | 5.82 |
| 4 | H13-N1-N2-C3 -148°; N1-N2-C3-O4 55°; N2-C3-O4-H16 -41°; C8-C9-C10-O11 -118°; C9-C10-O12-H26 180°; N2 on C3 equatorial; O4 on C3 axial; C10 on C9 axial; hydrogen bond N2-H···O11 2.19 Å | 8.79 |
| 5 | H13-N1-N2-C3 93°; N1-N2-C3-O4 57°; N2-C3-O4-H16 -43°; C8-C9-C10-O11 9°; C9-C10-O12-H26 12°; N2 on C3 axial; O4 on C3 equatorial; C10 on C9 equatorial; hydrogen bond O12-H···O4 1.78 Å | 10.13 |

CC(=O)[C@H](O)C(F)(F)n1nnc(F)n1:

| conformer | shape | relative energy (kJ/mol) |
| --- | --- | --- |
| 1 | C1-C2-C4-O5 179°; C2-C4-O5-H19 2°; C2-C4-C6-F7 -58°; C4-C6-N9-N10 125°; hydrogen bond O5-H···O3 1.93 Å | 0.00 |
| 2 | C1-C2-C4-O5 -177°; C2-C4-O5-H19 -6°; C2-C4-C6-F7 51°; C4-C6-N9-N10 -122°; hydrogen bond O5-H···O3 1.95 Å | 0.51 |
| 3 | C1-C2-C4-O5 175°; C2-C4-O5-H19 3°; C2-C4-C6-F7 -178°; C4-C6-N9-N10 -35°; hydrogen bond O5-H···O3 1.93 Å | 0.92 |
| 4 | C1-C2-C4-O5 -176°; C2-C4-O5-H19 -6°; C2-C4-C6-F7 -65°; C4-C6-N9-N10 37°; hydrogen bond O5-H···O3 1.95 Å | 1.72 |